Conformers (calculated, isolated molecules, atoms numbered as in the SMILES, hydrogens last, ±0.4 kJ/mol)

CO[C@@H]1[C@H](CO)CC[C@@]1(S)C(=O)O:

conformer: shape, energy above the lowest (kJ/mol)
1: C1-O2-C3-C4 -169°; C3-C4-C5-O6 -57°; C4-C5-O6-H21 72°; C8-C9-S10-H26 -73°; C8-C9-C11-O12 87°; hydrogen bond O6-H···O2 2.02 Å, 0.0
2: C1-O2-C3-C4 -141°; C3-C4-C5-O6 -73°; C4-C5-O6-H21 53°; C8-C9-S10-H26 172°; C8-C9-C11-O12 155°; hydrogen bond O6-H···O2 1.97 Å, 4.2
3: C1-O2-C3-C4 -137°; C3-C4-C5-O6 -72°; C4-C5-O6-H21 52°; C8-C9-S10-H26 -43°; C8-C9-C11-O12 -5°; hydrogen bond O6-H···O2 1.97 Å, 6.5
4: C1-O2-C3-C4 -121°; C3-C4-C5-O6 62°; C4-C5-O6-H21 177°; C8-C9-S10-H26 74°; C8-C9-C11-O12 -27°, 10.7
5: C1-O2-C3-C4 -110°; C3-C4-C5-O6 62°; C4-C5-O6-H21 65°; C8-C9-S10-H26 79°; C8-C9-C11-O12 -29°, 10.8

CO[C@@H]1[C@H](CO)CC[C@]1(S)C(=O)O:

1: C1-O2-C3-C4 -122°; C3-C4-C5-O6 62°; C4-C5-O6-H21 178°; C8-C9-S10-H26 174°; C8-C9-C11-O12 -160°, 0.0
2: C1-O2-C3-C4 -113°; C3-C4-C5-O6 64°; C4-C5-O6-H21 175°; C8-C9-S10-H26 172°; C8-C9-C11-O12 13°, 0.3
3: C1-O2-C3-C4 -125°; C3-C4-C5-O6 -72°; C4-C5-O6-H21 55°; C8-C9-S10-H26 -50°; C8-C9-C11-O12 -149°; hydrogen bond O6-H···O2 1.96 Å, 0.8
4: C1-O2-C3-C4 -118°; C3-C4-C5-O6 61°; C4-C5-O6-H21 66°; C8-C9-S10-H26 -56°; C8-C9-C11-O12 -146°, 6.0

FC(F)C[C@@H](Br)c1ccco1:

1: F1-C2-C4-C5 58°; C2-C4-C5-Br6 64°; C4-C5-C7-C8 136°, 0.0
2: F1-C2-C4-C5 -61°; C2-C4-C5-Br6 177°; C4-C5-C7-C8 136°, 0.8
3: F1-C2-C4-C5 -55°; C2-C4-C5-Br6 168°; C4-C5-C7-C8 136°, 6.5
4: F1-C2-C4-C5 -65°; C2-C4-C5-Br6 176°; C4-C5-C7-C8 -72°, 9.5
5: F1-C2-C4-C5 158°; C2-C4-C5-Br6 -71°; C4-C5-C7-C8 115°, 12.6